Calculated geometry (isolated molecules, Å, at the energy minimum):

26
C9H15NO
C -1.073 -0.683 -0.729
N 0.165 -1.371 -0.322
C -1.127 0.841 -0.459
H -1.907 -1.184 -0.235
C 1.770 -1.096 1.810
H -0.487 2.441 0.823
H 1.838 -1.958 2.469
C 0.696 0.613 1.127
H -2.171 1.159 -0.584
C 1.470 0.307 2.429
H -2.265 -0.605 -2.519
H -1.320 1.128 1.664
C 0.482 -0.886 1.002
O -0.331 1.399 -1.504
C -1.215 -0.685 -2.244
H -0.812 -1.595 -2.686
H -0.975 1.127 -3.451
H 0.912 -1.091 -0.951
H 2.312 0.942 2.689
H -0.359 -1.162 1.651
H 0.803 0.215 3.286
C -0.451 0.578 -2.668
H 0.556 0.355 -3.024
H 2.653 -1.047 1.173
H 1.430 0.903 0.370
C -0.592 1.357 0.881
SMILES: C1C[C@H]2N[C@H]3CC[C@@H]3C[C@H]2O1

26
C9H15NO
H -0.298 -1.996 1.685
C 1.568 -0.361 -2.074
N -0.272 1.023 -0.974
C -1.986 0.800 2.031
H -2.075 2.900 1.122
H 0.066 1.674 1.010
C 0.523 -1.181 -0.149
H -2.919 0.391 2.406
H 2.285 0.341 -2.496
H 0.014 1.896 -1.404
H 1.648 0.611 -0.163
H -2.872 1.602 0.190
O 1.720 -1.925 -0.261
H -1.390 1.179 2.860
C 2.244 -1.655 -1.570
H 0.772 -0.600 1.912
C 0.890 0.148 -0.815
H -0.265 -1.650 -0.758
H -1.874 -0.537 0.383
C -0.731 1.230 0.390
C -1.154 -0.069 1.061
H 3.322 -1.554 -1.472
H 0.809 -0.578 -2.825
C -2.057 1.843 0.871
C 0.000 -1.032 1.272
H 2.031 -2.499 -2.229
SMILES: C1C[C@H]2N[C@H]3CC[C@@H]3C[C@@H]2O1

26
C9H15NO
H -0.512 -2.945 -0.966
O -2.027 -1.124 1.315
H -1.500 1.600 1.350
C -0.784 -0.436 1.236
H -1.570 0.906 -0.270
N 1.358 -0.868 -0.198
H 2.912 1.582 -0.367
H 2.082 -0.802 0.508
H 1.278 3.485 -0.124
H -3.030 -2.037 -0.233
H -0.405 -0.326 2.255
H 1.053 1.413 1.205
C -0.860 -2.000 -0.555
C 1.068 0.458 -0.692
C -2.096 -2.151 0.316
H 0.445 -2.188 1.117
C 0.434 1.421 0.299
C 0.138 -1.399 0.429
H -2.106 -3.121 0.818
H 0.278 2.785 -1.418
C 2.071 1.560 -1.061
H 2.435 1.613 -2.083
C 0.963 2.561 -0.600
H -1.042 -1.312 -1.381
H 0.380 0.357 -1.537
C -0.965 0.971 0.638
SMILES: C1C[C@H]2N[C@@H]3CC[C@H]3C[C@H]2O1

28
C9H16N2S
C 2.693 -1.257 1.142
H -3.270 1.391 -0.361
H 2.648 -2.162 -0.877
H 3.628 -0.802 0.820
H 1.496 -2.877 0.254
H -0.287 -1.252 -2.049
H -2.311 3.268 0.317
S -0.187 2.078 0.280
N -2.616 1.741 -1.049
H 2.061 0.829 1.415
C -1.753 2.732 -0.447
C 0.424 -0.509 0.987
C 0.893 -0.928 -0.387
H 1.368 -0.059 -0.864
H -1.469 0.460 1.495
C -1.883 0.622 -1.630
H -0.000 -1.410 1.447
H -1.040 1.026 -2.193
H 2.946 -1.988 1.909
H -2.527 0.090 -2.330
C -1.378 -0.336 -0.553
C -0.755 0.403 0.676
H -2.242 -0.902 -0.187
H -1.419 3.445 -1.199
N -0.356 -1.298 -1.041
C 1.722 -0.167 1.698
C 1.969 -1.943 -0.055
H 1.644 -0.196 2.783
SMILES: C1C[C@H]2[C@H]3SCNC[C@H]3N[C@@H]2C1

28
C9H16N2S
H 2.502 -2.443 2.012
H -0.303 2.660 -3.397
C -0.311 2.393 -2.344
H -2.185 1.655 -2.473
H -0.278 -2.787 2.340
H 1.637 -1.960 -0.828
C 0.360 -1.959 2.037
C -1.839 1.907 -0.479
H 0.599 -1.366 2.920
C -0.230 -1.077 0.959
H -2.908 1.830 -0.277
H 1.546 -3.479 0.976
H -2.133 -0.347 1.313
H 1.422 0.166 1.325
C 0.996 -0.339 0.453
H -1.467 -0.124 -0.956
H 0.195 3.177 -1.779
H 2.971 -1.204 0.040
H 0.701 1.731 -0.010
N -1.674 2.299 -1.883
N -1.199 0.005 1.140
C 1.925 -1.491 0.113
C -1.118 0.603 -0.205
H -1.438 2.698 0.158
C 1.662 -2.453 1.321
S 0.737 0.879 -2.193
C 0.399 0.768 -0.426
H -0.567 -1.743 0.144
SMILES: C1C[C@H]2[C@H]3SCNC[C@@H]3N[C@@H]2C1

28
C9H16N2S
C 0.022 -1.901 1.618
H -1.875 -0.181 -1.823
H 0.305 2.445 -2.265
C 2.432 -1.750 1.285
H -2.794 1.809 -0.166
C 0.770 -0.205 -0.084
C 0.388 2.045 -1.253
H 0.036 -1.136 2.398
H -0.283 -2.013 -0.500
N -1.472 -0.406 0.259
H -0.890 3.673 -0.511
H -0.749 -2.625 1.882
N 1.312 -2.592 1.618
C -1.950 1.777 -0.853
H 3.349 -2.333 1.305
H 2.505 -0.956 2.028
C -0.278 -1.240 0.285
H -0.553 2.401 0.663
H 0.864 0.483 0.763
C 0.136 0.533 -1.261
C -1.396 0.359 -1.001
H 1.383 2.290 -0.880
H 0.438 0.064 -2.198
H 1.279 -3.377 0.980
H -2.323 -0.952 0.306
H -2.288 2.140 -1.827
C -0.748 2.600 -0.392
S 2.380 -0.952 -0.372
SMILES: C1C[C@H]2[C@@H]3SCNC[C@H]3N[C@H]2C1